Distorted molecules: computed positions (Å) and forces (eV/Å, ±0.009); atoms in the order of the SMILES, hydrogens last

C=CCC(=O)OC(=O)CC=O

Energy above the relaxed shape: 0.149 eV

19
positions, forces
C -2.069 0.240 3.098 0.009 -0.012 0.022
C -1.758 0.283 1.806 -0.005 0.016 -0.034
C -0.772 -0.640 1.167 0.001 -0.016 0.026
C 0.292 0.086 0.399 0.024 0.008 -0.008
O 0.330 1.255 0.151 -0.013 -0.002 0.008
O 1.273 -0.801 0.022 0.006 -0.003 0.007
C 2.114 -0.569 -1.043 -0.046 -0.003 0.060
O 3.132 -1.188 -1.098 -0.020 0.027 -0.022
C 1.677 0.389 -2.123 -2.306 0.284 2.638
C 0.293 0.172 -2.679 -0.039 -0.002 0.067
O -0.528 -0.586 -2.227 -0.020 0.000 -0.014
H -2.799 0.913 3.522 -0.006 0.008 0.002
H -1.602 -0.471 3.767 -0.004 0.002 -0.004
H -2.230 1.009 1.157 0.006 -0.010 0.014
H -1.254 -1.295 0.437 -0.004 -0.005 -0.005
H -0.290 -1.289 1.899 -0.009 0.012 -0.014
H 2.342 0.306 -2.868 2.475 -0.308 -2.777
H 1.718 1.413 -1.750 -0.046 0.004 0.052
H 0.069 0.781 -3.570 -0.003 0.000 -0.017

CP(C)/C=C\C=C/c1ccccc1

Energy above the relaxed shape: 5.781 eV

28
positions, forces
C -2.563 3.549 1.439 5.649 -9.567 3.849
P -1.048 2.948 0.302 -4.317 11.688 -4.387
C 0.262 4.005 0.998 -0.594 3.129 -3.852
C -0.748 1.610 0.925 3.517 -14.249 7.118
C -0.466 0.363 0.326 -1.129 3.528 -0.672
C -0.569 0.162 -1.125 -0.208 2.309 3.389
C -0.182 -0.903 -1.743 1.446 -1.863 -0.949
C 0.626 -2.059 -1.224 -5.912 -0.257 -4.938
C 1.589 -1.903 -0.353 4.145 -0.529 3.437
C 2.289 -3.082 0.081 -1.567 -0.833 -0.947
C 1.974 -4.394 -0.294 -4.703 3.976 -4.412
C 0.887 -4.552 -1.359 1.070 8.952 2.828
C 0.138 -3.314 -1.871 5.343 -2.318 4.470
H -2.723 4.443 1.353 -2.461 9.561 -1.750
H -3.321 2.819 1.377 -1.168 -0.301 -0.401
H -2.198 3.505 2.622 -0.569 -0.268 -2.752
H 0.299 4.038 2.009 0.684 -0.675 3.190
H 1.169 3.819 0.416 0.145 -0.224 0.717
H 0.047 5.140 0.761 0.058 -2.049 0.031
H -0.638 1.403 2.089 -0.360 0.979 -1.949
H -0.267 -0.418 0.995 0.359 -1.217 0.506
H -0.950 1.026 -1.632 -0.435 0.063 -0.454
H -0.440 -0.841 -2.769 0.172 -0.763 -1.122
H 1.973 -0.917 0.121 -1.088 -1.642 -1.272
H 3.067 -2.972 0.751 1.506 0.344 1.366
H 2.430 -5.227 0.018 1.846 -2.736 1.287
H 0.636 -5.370 -1.804 -1.188 -5.320 -2.146
H -0.620 -3.399 -2.618 -0.241 0.284 -0.185

C/N=C(\C)CCCl

Energy above the relaxed shape: 4.580 eV

17
positions, forces
C -1.682 -1.635 0.424 7.857 -5.357 5.322
N -0.359 -0.994 0.563 -0.359 2.562 -2.100
C -0.296 0.007 -0.279 4.370 -0.044 4.730
C -1.097 0.440 -1.319 -4.120 2.966 -0.770
C 0.843 0.910 -0.070 8.155 1.112 -2.440
C 2.043 0.394 0.850 -1.817 5.014 0.218
Cl 3.629 1.481 1.113 -2.279 -1.230 -0.760
H -2.252 -0.986 0.765 -6.263 5.586 1.900
H -1.500 -2.335 1.351 -1.370 0.171 -2.231
H -1.673 -2.051 -0.459 -1.333 -2.410 -4.361
H -1.955 1.003 -0.753 0.397 -1.603 -1.383
H -0.777 1.270 -1.954 0.852 -0.442 0.234
H -1.294 -0.400 -1.911 -1.545 -0.902 -1.111
H 1.078 2.009 0.017 -2.378 -0.469 0.426
H 1.496 0.943 -1.099 -1.722 -0.532 1.322
H 1.611 0.298 1.773 -0.719 0.678 2.886
H 2.307 -0.534 0.756 2.273 -5.099 -1.878

CC(=O)C[C@H]1C=CCC[C@@H]1N(C)C

Energy above the relaxed shape: 7.589 eV

32
positions, forces
C -0.390 3.252 0.564 3.742 6.789 0.022
C -0.634 2.316 -0.387 -4.371 -1.155 -5.415
O -1.797 2.421 -0.849 0.907 -1.402 -0.069
C 0.387 1.570 -1.151 2.885 -2.804 -3.723
C 0.146 -0.048 -1.339 7.578 3.027 5.536
C 1.023 -0.797 -2.221 0.920 -0.989 -1.413
C 1.575 -2.002 -1.853 -1.704 3.851 -0.304
C 1.317 -2.615 -0.560 -6.714 -4.394 -3.088
C -0.036 -2.139 0.138 2.707 2.377 -2.358
C 0.307 -0.610 0.111 -3.850 0.623 0.765
N -0.602 0.202 1.121 1.756 -1.110 -2.807
C -0.160 0.074 2.492 -6.056 -1.844 0.613
C -1.916 -0.205 0.889 1.155 -4.110 -3.220
H -1.077 4.061 0.674 -1.304 -0.537 0.866
H 0.269 3.055 1.289 1.550 -1.323 3.742
H 0.451 4.073 0.151 -1.372 -1.907 -0.250
H 1.357 1.634 -0.638 -0.067 0.206 -0.306
H 0.637 1.780 -2.412 -1.158 0.594 3.776
H -0.767 -0.092 -1.487 -8.651 -0.761 -2.242
H 1.193 -0.424 -3.286 -0.212 -0.519 1.553
H 2.081 -2.340 -2.680 1.651 -1.893 -1.085
H 0.985 -3.798 -0.753 0.764 2.329 -0.324
H 2.056 -2.908 0.006 4.254 -0.191 3.456
H 0.139 -2.313 1.180 -1.294 -1.330 0.573
H -0.966 -2.399 -0.549 1.877 0.297 2.168
H 1.211 -0.412 0.596 2.104 -0.156 -0.141
H -0.152 -1.005 2.786 -0.690 0.228 0.224
H -1.011 0.611 3.198 2.916 -0.933 -1.530
H 0.824 0.212 2.502 3.920 2.176 0.788
H -2.478 0.315 1.419 -5.125 5.023 4.984
H -2.355 -0.075 -0.070 0.634 0.794 -1.458
H -2.341 -1.197 1.070 1.246 -0.955 0.668